Geometry, calculated (isolated molecules, Å, at the energy minimum)

CS(=O)(=O)c1ccc([C@@H](CN)CO)nc1F, C9H13FN2O3S:

Rotational constants (GHz): 1.085, 0.258, 0.238

29
CS(=O)(=O)c1ccc([C@@H](CN)CO)nc1F C9H13FN2O3S
H -1.6748 -1.6739 3.3835
H 0.4146 -1.1108 4.1050
C -1.4486 0.0244 -0.8929
C -0.9448 -1.4378 2.6087
O 2.4170 -1.0902 -3.5955
H -2.8248 1.1882 1.3348
O 0.8427 0.6455 -4.4204
C -2.1668 0.7188 2.0661
H -0.4983 1.1382 2.8791
F 2.4858 -0.7341 -0.6067
C -1.6685 -0.6326 1.5304
H 2.3115 2.3061 -2.7480
N 0.1399 -0.6727 3.2371
N 0.4672 -0.6803 0.3460
H -1.0854 0.5690 -2.9549
C -0.6687 0.2230 -2.0198
H 3.4282 1.0548 -2.0949
O -1.1212 1.6259 2.3161
H -2.5114 0.2165 -0.9183
C -0.8492 -0.4278 0.2814
H -2.5577 -1.2039 1.2437
H -2.7581 0.5286 2.9695
S 1.6997 0.1294 -3.3948
C 0.6939 -0.0417 -1.9507
C 2.8529 1.3875 -2.9537
H 3.4983 1.5082 -3.8212
H -0.5983 -2.3833 2.1818
H 0.9415 -0.6857 2.6190
C 1.1834 -0.4892 -0.7304

COCC(=N)[SiH3], C3H9NOSi:

Rotational constants (GHz): 4.336, 1.850, 1.348

15
COCC(=N)[SiH3] C3H9NOSi
H 0.4906 1.6242 0.0875
N 2.4565 -0.3742 -0.3699
H -2.6336 0.6396 1.4846
C -1.6363 1.0634 1.4180
H 2.8168 -1.0271 -1.0652
C 1.1789 -0.3335 -0.4038
H -0.6627 -2.3954 -0.8254
C 0.4826 0.6194 0.5295
H -1.2351 1.2040 2.4251
H 1.0045 0.6631 1.4900
Si 0.0867 -1.3642 -1.5603
H -0.8425 -0.5012 -2.3108
O -0.8440 0.1620 0.6790
H -1.6867 2.0364 0.9213
H 1.0243 -2.0166 -2.4995